# Bond strengths of CS(=O)(=O)c1cc(F)[nH]n1 (calculated, isolated molecules, 298.15 K, ±2 kJ/mol)

| bond | radicals formed | bond dissociation enthalpy (kJ/mol) |
| --- | --- | --- |
| C-S | [CH3] + O=[S](=O)c1cc(F)[nH]n1 | 307.2 |
| C-S | C[S](=O)=O + Fc1c[c]n[nH]1 | 349.4 |
| C-F | CS(=O)(=O)c1c[c][nH]n1 + [F] | 534.6 |
| C-H | [CH2]S(=O)(=O)c1cc(F)[nH]n1 + [H] | 438.7 |
| C-H | CS(=O)(=O)c1[c]c(F)[nH]n1 + [H] | 520.4 |
| N-H | CS(=O)(=O)C1=N[N]C(F)=C1 + [H] | 433.6 |